C52 fullerenes with a closed shell (±0.17 eV), computed

cage         pairs of pentagons that share an edge  roundness (shortest over longest axis)  energy above the lowest C52 cage with a closed shell (eV)
C52 no. 434  7                                      0.84                                    1.28
C52 no. 400  7                                      0.76                                    2.53
C52 no. 152  9                                      0.72                                    3.17
C52 no. 360  8                                      0.73                                    3.60
C52 no. 141  9                                      0.69                                    3.72
C52 no. 228  9                                      0.71                                    4.30
C52 no. 79   11                                     0.64                                    6.08
C52 no. 178  14                                     0.59                                    8.87

---

Isomers of C56 with a closed shell (machine-learned potential, ±0.17 eV)

cage,pairs of pentagons that share an edge,roundness (shortest over longest axis),energy above the lowest C56 cage with a closed shell (eV)
C56 no. 694,8,0.73,4.44
C56 no. 685,9,0.64,5.56
C56 no. 894,6,0.85,2.15
C56 no. 545,9,0.70,5.67

---

Isomers of C60 with a closed shell (machine-learned potential, ±0.17 eV)

cage          pairs of pentagons that share an edge  roundness (shortest over longest axis)  energy above the lowest C60 cage with a closed shell (eV)
C60 no. 1744  6                                      0.83                                    5.98
C60 no. 366   7                                      0.65                                    6.95
C60 no. 728   8                                      0.70                                    7.19
C60 no. 661   9                                      0.62                                    9.79
C60 no. 317   10                                     0.62                                    9.81